# Reaction thermochemistry (computed, gas phase, 298.15 K, ±0.03 eV)

reaction: type; heat of reaction (eV); Gibbs energy of reaction (eV); log10 K
O=Cc1cccc2ccc(-c3ccccc3)cc12 + OO (hydrogen peroxide) = O=C(O)c1cccc2ccc(-c3ccccc3)cc12 + O (water): oxidation of the C(=O)-H group with hydrogen peroxide; -3.716; -3.655; 61.8
CC(=O)CC=CCF + CO (methanol) = COC(C)(O)CC=CCF: addition of methanol to the carbonyl group; -0.448; 0.158; -2.7
CC(C)(CBr)c1ccccc1 + ClCl (chlorine) = CC(C)(c1ccccc1)C(Cl)Br + Cl (hydrogen chloride): chlorination of a saturated carbon; -1.130; -1.090; 18.4